Calculated conformers (isolated molecules, atoms numbered as in the SMILES, hydrogens last, machine-learned potential, ±0.1 kcal/mol)

CC(=O)c1ccc(Br)nc1:

conformer	shape	energy above the lowest (kcal/mol)
1	C1-C2-C4-C5 179°	0.00
2	C1-C2-C4-C5 0°	0.88

C#C[C@@H]1C[C@@H](CN)[C@@H](C)[C@H]2CCN[C@H]2CN1:

conformer	shape	energy above the lowest (kcal/mol)
1	C4-C5-C6-N7 -172°; C5-C6-N7-H24 -173°	0.00
2	C4-C5-C6-N7 -57°; C5-C6-N7-H24 -60°	0.02
3	C4-C5-C6-N7 -177°; C5-C6-N7-H24 -84°	1.01
4	C4-C5-C6-N7 -60°; C5-C6-N7-H24 177°	2.11
5	C4-C5-C6-N7 65°; C5-C6-N7-H24 65°	2.33

C#C[C@@H]1C[C@H](CN)[C@@H](C)[C@@H]2CCN[C@H]2CN1:

conformer	shape	energy above the lowest (kcal/mol)
1	C4-C5-C6-N7 -71°; C5-C6-N7-H24 61°	0.00
2	C4-C5-C6-N7 58°; C5-C6-N7-H24 165°	0.89
3	C4-C5-C6-N7 60°; C5-C6-N7-H24 173°	3.64
4	C4-C5-C6-N7 -66°; C5-C6-N7-H24 -54°	4.26
5	C4-C5-C6-N7 72°; C5-C6-N7-H24 59°	4.93

C#C[C@@H]1C[C@H](CN)[C@@H](C)[C@H]2CCN[C@@H]2CN1:

conformer	shape	energy above the lowest (kcal/mol)
1	C4-C5-C6-N7 69°; C5-C6-N7-H24 73°	0.00
2	C4-C5-C6-N7 71°; C5-C6-N7-H24 172°	0.76
3	C4-C5-C6-N7 -60°; C5-C6-N7-H24 -61°	0.83
4	C4-C5-C6-N7 -179°; C5-C6-N7-H24 175°	2.62
5	C4-C5-C6-N7 64°; C5-C6-N7-H24 -174°	3.47

C#C[C@@H]1C[C@H](CN)[C@@H](C)[C@H]2CCN[C@H]2CN1:

conformer	shape	energy above the lowest (kcal/mol)
1	C4-C5-C6-N7 65°; C5-C6-N7-H24 50°	0.00
2	C4-C5-C6-N7 65°; C5-C6-N7-H24 69°	0.48
3	C4-C5-C6-N7 169°; C5-C6-N7-H24 64°	0.99
4	C4-C5-C6-N7 168°; C5-C6-N7-H24 172°	1.27
5	C4-C5-C6-N7 169°; C5-C6-N7-H24 178°	1.41

COc1ccc(OCc2cccn2C#N)[nH]1:

conformer	shape	energy above the lowest (kcal/mol)
1	C1-O2-C3-C4 0°; C5-C6-O7-C8 -3°; C6-O7-C8-C9 -178°; O7-C8-C9-C10 -108°	0.00
2	C1-O2-C3-C4 2°; C5-C6-O7-C8 6°; C6-O7-C8-C9 73°; O7-C8-C9-C10 -121°	0.34
3	C1-O2-C3-C4 -1°; C5-C6-O7-C8 -13°; C6-O7-C8-C9 -72°; O7-C8-C9-C10 119°	0.35
4	C1-O2-C3-C4 0°; C5-C6-O7-C8 0°; C6-O7-C8-C9 -180°; O7-C8-C9-C10 0°	1.31